A distorted molecule: calculated positions (Å) and forces (eV/Å, ±0.009); atoms in the order of the SMILES, hydrogens last

N#CCc1ccc(CCl)o1

Energy above the relaxed shape: 0.575 eV

Positions:
N1 -3.344 -1.276 -2.217
C2 -2.738 -1.209 -1.236
C3 -1.956 -1.115 -0.005
C4 -0.690 -0.364 -0.233
C5 -0.148 0.256 -1.309
C6 1.096 0.805 -0.858
C7 1.209 0.473 0.451
C8 2.342 0.795 1.413
Cl9 1.689 1.989 2.650
O10 0.121 -0.248 0.851
H11 -1.742 -2.123 0.352
H12 -2.559 -0.621 0.759
H13 -0.581 0.311 -2.292
H14 1.806 1.374 -1.430
H15 2.472 -0.137 2.050
H16 3.132 1.134 0.997

Forces:
N1 -0.024 -0.002 -0.033
C2 0.041 0.011 0.051
C3 -0.019 -0.010 0.021
C4 0.054 0.077 -0.119
C5 -0.046 -0.016 -0.029
C6 -0.174 -0.087 -0.040
C7 1.316 0.638 -0.101
C8 -7.783 -4.156 4.065
Cl9 0.500 -0.112 -0.450
O10 0.427 0.097 0.369
H11 0.000 0.000 0.001
H12 0.002 -0.007 -0.010
H13 -0.016 0.000 -0.009
H14 0.013 0.009 -0.005
H15 0.437 1.229 -0.906
H16 5.271 2.331 -2.803

Bond to hydrogen, length, relaxed length, force on H away from its neighbour:
C3–H11 1.091 1.091 0.000
C3–H12 1.091 1.091 -0.011
C5–H13 1.076 1.076 0.015
C6–H14 1.075 1.075 0.016
C8–H15 1.136 1.087 -1.466
C8–H16 0.955 1.084 6.409